Reaction thermochemistry, calculated (isolated molecules, 298.15 K, ±1.1 kcal/mol)

reaction,type,reaction enthalpy (kcal/mol),ΔG (kcal/mol)
CC(CCF)OC(=O)Cc1ccc([N+](=O)[O-])cc1[N+](=O)[O-] + O (water) -> CC(CCF)OC(=O)Cc1ccc([N+](=O)[O-])cc1 + O[N+](=O)[O-] (nitric acid),reverse of the nitration of the aromatic ring with nitric acid,26.4,24.1